Computed reaction enthalpies from bond strengths (gas phase, 298.15 K, bond dissociation enthalpies in kJ/mol, ±2 kJ/mol):

CN(C)c1cccc(C(=O)CN)c1 + S → NCS + CN(C)c1cccc(C=O)c1; broken C-C in CN(C)c1cccc(C(=O)CN)c1 324, S-H in S 380; formed C-S in NCS 289, C-H in CN(C)c1cccc(C=O)c1 381; ΔH 704 - 670 = 34 kJ/mol